# Calculated electron affinities of radicals (isolated molecules, 298.15 K, from a machine-learned potential, ±0.6 kcal/mol)

| radical | anion | electron affinity (kcal/mol) |
| --- | --- | --- |
| [S]c1cccc(CCc2ccccc2)c1 | [S-]c1cccc(CCc2ccccc2)c1 | 55.5 |
| [CH2]S(=O)(=O)CCCCOS(=O)(=O)O | [CH2-]S(=O)(=O)CCCCOS(=O)(=O)O | 71.3 |
| CS(=O)(=O)[CH]CCCOS(=O)(=O)O | CS(=O)(=O)[CH-]CCCOS(=O)(=O)O | 64.6 |
| CS(=O)(=O)CCCCOS([O])(=O)=O | CS(=O)(=O)CCCCOS(=O)(=O)[O-] | 115.2 |
| CN(C)C1=NC(c2ccccc2)=C[N]1 | CN(C)c1nc(-c2ccccc2)c[n-]1 | 46.9 |